Reaction thermochemistry (calculated, isolated molecules, 298.15 K, from a machine-learned potential, ±0.7 kcal/mol):

reaction	type	reaction enthalpy (kcal/mol)	Gibbs energy of reaction (kcal/mol)
O=C(Cc1ccco1)OO + chlorine, ClCl → O=C(OO)C(Cl)c1ccco1 + hydrogen chloride, Cl	chlorination of a saturated carbon	-23.2	-22.4
O=C(Cc1ccco1)OO + nitric acid, O[N+](=O)[O-] → O=C(Cc1cc([N+](=O)[O-])co1)OO + water, O	nitration of the aromatic ring with nitric acid	-26.5	-25.0